Enthalpies of isomers, calculated (gas phase, 298.15 K, ±0.3 kcal/mol):

C14H16O3:

isomer: ΔH relative to the lowest isomer listed (kcal/mol)
- C=C(CO/C=C/Oc1ccccc1)CC(C)=O: 0.6
- C=C(CO/C=C\Oc1ccccc1)CC(C)=O: 0.0

C12H18F2O5S:

- CS(=O)(=O)C(F)(F)[C@H]1CC[C@H]2CCOC[C@H]2[C@@H]1C(=O)O: 5.3
- CS(=O)(=O)C(F)(F)[C@H]1CC[C@H]2CCOC[C@@H]2[C@@H]1C(=O)O: 1.8
- CS(=O)(=O)C(F)(F)[C@H]1CC[C@@H]2CCOC[C@H]2[C@@H]1C(=O)O: 1.5
- CS(=O)(=O)C(F)(F)[C@H]1CC[C@@H]2CCOC[C@H]2[C@H]1C(=O)O: 0.0